Bonds broken and formed (calculated, gas phase, 298.15 K, bond dissociation enthalpies in kcal/mol, machine-learned potential, ±0.5 kcal/mol):

O=C(O)c1ccc([N+](=O)[O-])nn1 + [H][H] -> O=[N+]([O-])c1cccnn1 + O=CO: ΔH -2.3 kcal/mol
  broken: C-C in O=C(O)c1ccc([N+](=O)[O-])nn1 102.5, H-H in [H][H] 104.1
  formed: C-H in O=[N+]([O-])c1cccnn1 110.5, C-H in O=CO 98.4